Computed interaction energies (isolated molecules, molecules kept rigid in the shapes that they have in contact, zero with the same shapes far apart, ±0.1 kcal/mol)

C=CCCC#N and phenol, Oc1ccccc1, N···H:

distance (Å): interaction energy (kcal/mol)
1.57: -3.0
1.77: -6.5
1.97: -7.3
2.17: -7.0
2.37: -6.2
2.67: -4.9
2.97: -3.8
3.47: -2.5
3.97: -1.7
4.97: -0.9
5.97: -0.5
7.97: -0.2

CCSSC and trimethylamine, CN(C)C, S···H:

2.62: -2.7
2.82: -3.9
3.02: -4.2
3.22: -4.0
3.42: -3.6
3.72: -2.8
4.02: -2.2
4.52: -1.3
5.02: -0.8
6.02: -0.3
7.02: -0.2
9.02: 0.0

C=C(Cl)[C@@H]1CO1 and furan, c1ccoc1, C···C:

2.90: -1.4
3.10: -3.3
3.30: -3.7
3.50: -3.5
3.70: -3.0
4.00: -2.3
4.30: -1.7
4.80: -0.9
5.30: -0.5
6.30: -0.2
7.30: -0.1
9.30: 0.0

dimethyl sulfone, CS(C)(=O)=O and hydrogen bromide, Br, O···Br:

2.89: -2.8
3.09: -6.0
3.29: -6.7
3.49: -6.3
3.69: -5.5
3.99: -4.1
4.29: -3.0
4.79: -1.6
5.29: -0.9
6.29: -0.3
7.29: -0.1
9.29: 0.0

C#CCCCO and chloroform, ClC(Cl)Cl, O···H:

1.71: -2.1
1.91: -5.0
2.11: -5.6
2.31: -5.3
2.51: -4.6
2.81: -3.5
3.11: -2.6
3.61: -1.6
4.11: -1.0
5.11: -0.5
6.11: -0.3
8.11: -0.1

COCF and N-methylacetamide, CNC(C)=O, O···C:

2.73: -2.1
2.93: -4.6
3.13: -5.2
3.33: -5.0
3.53: -4.3
3.83: -3.3
4.13: -2.5
4.63: -1.5
5.13: -1.0
6.13: -0.4
7.13: -0.2
9.13: -0.1